Geometry (calculated, gas phase, Å, at the energy minimum)

**O=C(O)c1cc(Cc2ccccc2)no1, C11H9NO3**

24
C11H9NO3
H -1.1123 -1.0669 2.5754
C -0.4551 -1.5675 1.8757
H -2.3501 -1.0015 -0.7438
H 1.8789 -3.3625 -0.6152
H 1.2509 5.1506 -2.3833
C 1.2275 -2.8598 0.0857
C 1.4097 -3.0337 1.4551
C -0.0914 2.5636 -1.1696
H 0.1085 1.7896 0.8604
C -1.7299 -0.4807 -0.0148
O -0.7524 2.1478 -2.2627
C 0.2099 -2.0399 -0.3834
C -1.1620 0.7317 -0.6791
C -0.6423 -1.3873 0.5086
H 0.7012 -2.5170 3.4137
C 0.7263 3.7874 -1.2374
H 0.0740 -1.8987 -1.4483
H -2.3754 -0.1700 0.8074
C -0.2995 1.7195 -0.1311
O 0.6821 4.3724 -2.4407
O 1.3602 4.2006 -0.3024
H 2.2029 -3.6703 1.8203
N -1.4283 0.9794 -1.9397
C 0.5667 -2.3866 2.3492

Rotational constants (GHz): 1.314, 0.294, 0.273

**O=C(O)c1cc(O)on1, C4H3NO4**

12
C4H3NO4
N -0.7094 -0.8056 -0.6241
C 0.6573 0.3558 0.7757
C -0.1463 0.3541 -0.3859
O -1.2134 1.1862 -2.3501
O 0.0713 2.5686 -1.1676
C -0.4066 1.4822 -1.3235
H 0.7341 -2.4608 2.2664
O -0.2811 -1.6355 0.4098
C 0.5204 -0.9205 1.2136
H 1.2253 1.1609 1.1980
H -1.4828 0.2595 -2.2783
O 1.0312 -1.5450 2.2659

Rotational constants (GHz): 4.811, 1.053, 0.864

**O=C(O)c1cc(S)no1, C4H3NO3S**

12
C4H3NO3S
N -1.0789 0.8129 1.2549
O -1.2879 0.0051 0.1419
C 0.9109 0.2886 0.3049
S 0.9470 1.9295 2.6067
C 0.2217 0.9736 1.3412
H -1.0958 -2.0707 -2.8028
H 1.9653 0.2278 0.1108
H -0.2241 2.2260 3.1824
C -0.0302 -1.1393 -1.5986
C -0.0950 -0.2871 -0.3966
O 1.0072 -1.4414 -2.1257
O -1.2399 -1.5250 -2.0190

Rotational constants (GHz): 4.490, 0.731, 0.629

**O=Cc1cc(Br)no1, C4H2BrNO2**

10
C4H2BrNO2
H 0.6329 2.2796 -1.3000
C -0.6304 -0.9187 1.2453
N -0.8948 0.2805 1.7030
O 1.2060 0.6414 -2.3423
C 0.0237 -0.9021 -0.0095
C 0.7003 1.1855 -1.3908
O -0.4096 1.1467 0.7362
C 0.1294 0.4264 -0.2669
H 0.3565 -1.7270 -0.6102
Br -1.1140 -2.4124 2.2352

Rotational constants (GHz): 5.051, 0.623, 0.555

**O=Cc1cc(C(=O)O)on1, C5H3NO4**

13
C5H3NO4
O -1.4005 -2.2812 1.1867
C -0.1110 -0.3936 0.6408
C -0.3536 -0.1892 -0.6758
H -0.5395 -2.0352 3.3054
O 0.7448 0.5351 1.1185
C 0.4335 0.9534 -0.9651
C 0.5995 1.6711 -2.2453
H -0.9860 -0.7552 -1.3331
O -0.1476 -1.3178 2.7909
C -0.6300 -1.4339 1.5492
O 0.0411 1.3191 -3.2560
H 1.2664 2.5439 -2.2104
N 1.0830 1.3834 0.0943

Rotational constants (GHz): 3.761, 0.770, 0.639

**O=Cc1cc(OC(F)(F)F)no1, C5H2F3NO3**

14
C5H2F3NO3
O -3.6601 1.0423 -0.7633
F 3.1017 -0.5478 -0.4225
C -1.3849 0.9094 -0.2025
C 2.4412 -1.3428 0.4009
H -2.6280 2.7011 -0.2310
C -1.0236 -0.3919 -0.3227
C 0.3434 -0.3527 0.0329
O 1.1224 -1.4613 0.0510
O -0.3365 1.6602 0.1879
N 0.7708 0.8452 0.3375
H -1.6247 -1.2317 -0.6148
F 2.9501 -2.5553 0.3258
C -2.6580 1.6172 -0.4138
F 2.5862 -0.8917 1.6346

Rotational constants (GHz): 3.131, 0.442, 0.415